Calculated conformers (gas phase, atoms numbered as in the SMILES, hydrogens last, ±0.1 kcal/mol)

N#Cc1cccc(/C=N\c2[nH]nnc2OCS(N)(=O)=O)c1:

conformer	shape	relative energy (kcal/mol)
1	C6-C7-C8-N9 152°; C8-N9-C10-N11 155°; N13-C14-O15-C16 6°; C14-O15-C16-S17 -103°; O15-C16-S17-N18 58°; hydrogen bond N18-H···N1 2.28 Å	0.00
2	C6-C7-C8-N9 -24°; C8-N9-C10-N11 154°; N13-C14-O15-C16 0°; C14-O15-C16-S17 -71°; O15-C16-S17-N18 103°; hydrogen bond N18-H···N13 2.16 Å	0.29
3	C6-C7-C8-N9 140°; C8-N9-C10-N11 146°; N13-C14-O15-C16 10°; C14-O15-C16-S17 -79°; O15-C16-S17-N18 98°; hydrogen bond N18-H···N13 2.16 Å	2.06
4	C6-C7-C8-N9 -40°; C8-N9-C10-N11 148°; N13-C14-O15-C16 72°; C14-O15-C16-S17 84°; O15-C16-S17-N18 -72°	3.05
5	C6-C7-C8-N9 144°; C8-N9-C10-N11 151°; N13-C14-O15-C16 -8°; C14-O15-C16-S17 -94°; O15-C16-S17-N18 168°	3.79

N#Cc1cccc(C[C@@H]2Cc3cccnc3C2)c1:

conformer	shape	relative energy (kcal/mol)
1	C6-C7-C8-C9 -77°; C7-C8-C9-C10 -62°	0.00
2	C6-C7-C8-C9 -98°; C7-C8-C9-C10 -177°	0.18
3	C6-C7-C8-C9 -98°; C7-C8-C9-C10 47°	0.31
4	C6-C7-C8-C9 89°; C7-C8-C9-C10 61°	0.83
5	C6-C7-C8-C9 3°; C7-C8-C9-C10 60°	3.48